**Geometry (computed, gas phase, Å, at the energy minimum)**

41
C10H20BrN3O5Si2
N -0.97 -3.41 1.50
H 0.06 -1.88 -3.19
Br 1.55 2.82 0.57
C -0.28 -1.12 -2.49
H -1.76 0.64 2.91
N -2.48 -2.53 0.12
H -0.98 3.36 -2.05
H -0.73 1.16 -4.78
C -0.74 1.58 -0.64
H 1.53 -1.68 4.69
O -2.24 2.95 0.61
H 2.90 1.32 -2.55
H 2.89 -0.35 -3.13
H -0.37 1.55 1.47
N -1.99 -1.59 0.78
H 2.05 -1.09 1.42
C 0.33 1.08 -4.55
H 0.79 2.06 -4.70
H -0.09 -1.48 -1.48
O -1.60 3.70 -1.39
C 0.84 -2.23 4.05
C 2.41 0.35 -2.44
C 1.33 -0.32 1.71
O -1.87 -3.71 0.54
H -1.75 -0.35 4.36
H -1.42 0.71 -0.63
O 0.76 0.15 0.47
Si 0.60 0.49 -2.81
H 1.90 0.48 2.18
H -0.54 0.91 4.16
H 0.78 0.39 -5.26
C -1.03 -2.12 1.65
H 1.40 -3.02 3.53
C -1.11 0.14 3.63
H -1.37 -1.03 -2.61
C 0.18 1.39 0.55
H 0.10 -2.71 4.69
O -0.09 1.69 -1.87
Si 0.02 -1.10 2.83
C -1.60 2.82 -0.40
H 2.58 0.00 -1.43

Structure: C[Si](C)(C)O[C@H](C(=O)O)[C@H](Br)OC[Si](C)(C)c1nnon1

48
C14H27ClN4OSi
N 1.50 1.71 -1.32
Cl -1.77 3.39 4.25
C 0.13 1.86 3.07
H -3.13 2.09 2.01
H -0.76 -4.86 -0.92
H -2.49 -2.78 1.38
N 0.90 4.22 -3.65
H 0.52 2.78 2.63
H 1.14 1.02 -4.32
H -1.41 0.47 -2.19
H 0.16 -0.25 2.62
C -1.64 0.88 1.02
C 1.44 -2.97 0.68
H -1.99 -0.05 1.49
C 0.31 -0.04 -0.17
H 1.15 2.49 -0.79
C 2.04 2.07 -2.64
C -2.05 2.07 1.88
H 1.54 0.65 1.98
H 0.50 -0.89 -3.04
C -0.81 -3.82 -1.22
H -0.15 -3.68 -2.08
H 2.13 -2.77 -0.15
H 3.10 2.31 -2.54
H 2.77 0.46 -3.93
H -2.12 0.94 0.05
C -1.45 -2.98 1.64
H -1.39 -4.02 1.97
H -1.75 3.00 1.40
C 1.20 -0.22 -2.54
C 0.51 0.67 -1.51
H 0.61 1.71 4.04
C -1.37 1.97 3.23
C 1.83 0.80 -3.50
H -1.75 1.11 3.78
C 0.47 0.69 2.14
H -1.08 1.95 -1.57
H -1.19 -2.34 2.48
Si -0.34 -2.69 0.18
N -0.70 1.20 -2.13
N -0.19 0.87 0.85
O -0.54 -1.15 -0.39
H 1.97 -0.81 -2.05
H 1.57 -4.01 0.98
H -1.83 -3.61 -1.55
H 1.73 -2.34 1.52
C 1.39 3.26 -3.22
H 1.30 -0.37 0.15

Structure: C[Si](C)(C)O[C@H](N1CCC(Cl)CC1)[C@]1(N)CC[C@@H](C#N)N1

33
C11H16N4OSi
H 1.24 0.11 3.00
N 1.45 0.66 -0.34
H -3.05 3.00 -3.59
H -1.17 4.24 -2.55
C 0.45 -0.63 3.12
O -0.35 -0.66 0.36
C 2.00 0.29 -1.51
H -0.47 -0.11 3.40
H 1.44 0.00 -2.37
H -0.82 -3.65 2.55
H 1.72 -2.95 0.11
H -2.06 -0.43 -1.22
H 0.73 -1.27 3.96
C 0.06 0.63 0.11
C -1.09 -2.93 1.78
C -1.88 0.59 -1.52
C 1.83 -2.42 1.06
N 2.45 0.96 0.51
N 3.31 0.36 -1.40
C -0.57 2.60 -1.31
C -2.67 1.21 -2.48
H 2.15 -3.16 1.80
C -0.82 1.28 -0.94
C -2.42 2.52 -2.85
N 3.55 0.78 -0.13
H -3.49 0.66 -2.93
H 2.63 -1.69 0.95
H 0.25 3.14 -0.86
C -1.37 3.22 -2.26
H -1.24 -3.48 0.85
H -2.05 -2.48 2.06
H 0.06 1.24 1.02
Si 0.23 -1.65 1.59

Structure: C[Si](C)(C)O[C@H](c1ccccc1)n1cnnn1

43
C13H20ClF2N3O3Si
H 2.89 -1.23 -1.11
N -2.65 0.37 3.03
H -1.47 2.06 -1.91
Si 0.68 1.04 -2.60
H -2.92 -0.86 -0.10
Cl -5.37 0.57 -0.45
H -0.97 0.82 -0.77
H -4.03 1.62 3.89
C -3.16 -0.31 0.79
O 3.06 0.68 0.72
H -0.21 2.42 -0.73
H 1.11 -1.28 -1.16
O 2.02 0.48 -1.79
H 1.02 0.38 0.67
C -3.78 1.07 2.99
N -1.15 -1.01 2.02
F 2.53 -1.86 3.72
H -0.67 -0.86 2.90
H 2.95 -1.89 1.24
C 0.85 -2.30 1.44
H 0.51 2.89 -4.23
H -0.89 0.05 -4.22
H 0.69 -0.73 -4.33
C 2.31 -0.81 2.89
C 1.97 -0.65 -0.94
C 2.05 -1.33 1.49
C -2.34 -0.31 1.92
H 1.04 -3.06 0.69
F 1.21 -0.16 3.38
C -4.30 0.48 0.90
C -0.60 1.64 -1.39
O -0.93 -1.83 -0.09
H 2.08 2.08 -4.34
H 0.75 -2.79 2.40
H 3.13 1.23 -0.07
C 1.32 2.43 -3.65
C 1.95 -0.17 0.50
N -4.63 1.17 1.98
H -0.42 -1.14 -3.01
C -0.49 -1.69 1.03
H 3.15 -0.13 2.94
H 1.76 3.21 -3.03
C -0.04 -0.33 -3.63

Structure: C[Si](C)(C)OC[C@H](O)[C@H](CC(=O)Nc1cc(Cl)ncn1)C(F)F

43
C13H20ClF2N3O3Si
O 1.15 -1.00 -1.58
H 2.00 0.72 0.91
F -3.32 2.17 -2.89
H 4.17 -2.82 -0.33
O -0.91 -0.99 -3.35
Cl 1.38 -0.27 4.69
C -0.85 1.55 2.00
F -1.55 2.39 -1.65
C 3.49 -2.44 -1.09
C -2.15 1.57 -2.57
C -3.19 0.27 -0.66
N 1.19 2.14 3.72
H -3.86 -0.58 -0.61
C 0.10 -0.07 -1.39
O -2.08 -0.89 1.10
H 3.37 0.70 -0.21
H -3.07 -0.27 -2.73
Si 2.13 -1.44 -0.32
C -1.16 -0.68 -1.99
C 0.68 0.92 3.66
H 3.46 -0.16 1.33
C -2.33 0.18 0.58
N -0.36 2.80 2.04
H -0.04 -1.40 -3.37
H -3.80 1.18 -0.65
H 3.08 -3.29 -1.63
H -0.04 0.17 -0.34
C 1.16 -2.45 0.90
C 2.80 0.10 0.50
H 1.72 -2.60 1.83
H 0.21 -1.97 1.16
H -1.52 1.55 -3.46
C 0.62 3.02 2.90
H 4.07 -1.84 -1.80
H 0.92 -3.43 0.49
H -0.77 -0.46 2.82
H -2.01 2.20 0.50
C -0.37 0.54 2.83
H 0.35 0.86 -1.92
H -1.39 -1.59 -1.43
C -2.41 0.20 -2.00
H 1.01 4.03 2.93
N -1.85 1.37 1.05

Structure: C[Si](C)(C)OC[C@H](O)[C@@H](CC(=O)Nc1cc(Cl)ncn1)C(F)F